# Bond dissociation enthalpies (computed, gas phase, 298.15 K, some bonds left out, ±0.5 kcal/mol)

## Cc1cccc(NS(=O)(=O)c2cccc3ccccc23)c1

bond: radicals formed, bond dissociation enthalpy (kcal/mol)
- C-H: Cc1cccc(NS(=O)(=O)c2[c]ccc3ccccc23)c1 + [H] (hydrogen atom), 114.7
- C-H: Cc1cc[c]c(NS(=O)(=O)c2cccc3ccccc23)c1 + [H] (hydrogen atom), 114.2
- C-H: Cc1[c]c(NS(=O)(=O)c2cccc3ccccc23)ccc1 + [H] (hydrogen atom), 113.8
- C-H: Cc1cccc(NS(=O)(=O)c2c[c]cc3ccccc23)c1 + [H] (hydrogen atom), 113.4
- C-H: Cc1cccc(NS(=O)(=O)c2cc[c]c3ccccc23)c1 + [H] (hydrogen atom), 113.2
- C-H: Cc1cccc(NS(=O)(=O)c2cccc3[c]cccc23)c1 + [H] (hydrogen atom), 113.2
- C-H: Cc1[c]ccc(NS(=O)(=O)c2cccc3ccccc23)c1 + [H] (hydrogen atom), 113.2
- C-H: Cc1cccc(NS(=O)(=O)c2cccc3c[c]ccc23)c1 + [H] (hydrogen atom), 113.1
- C-H: Cc1cccc(NS(=O)(=O)c2cccc3cc[c]cc23)c1 + [H] (hydrogen atom), 112.8
- C-H: Cc1c[c]cc(NS(=O)(=O)c2cccc3ccccc23)c1 + [H] (hydrogen atom), 112.8
- C-H: Cc1cccc(NS(=O)(=O)c2cccc3ccc[c]c23)c1 + [H] (hydrogen atom), 112.1
- C-N: Cc1c[c]ccc1 + [NH]S(=O)(=O)c1cccc2ccccc12, 105.1
- C-C: [CH3] (methyl radical) + O=S(=O)(Nc1c[c]ccc1)c1cccc2ccccc12, 103.8
- N-H: Cc1cccc([N]S(=O)(=O)c2cccc3ccccc23)c1 + [H] (hydrogen atom), 93.1
- C-H: [CH2]c1cccc(NS(=O)(=O)c2cccc3ccccc23)c1 + [H] (hydrogen atom), 89.9
- C-S: Cc1cccc(N[S](=O)=O)c1 + [c]1cccc2ccccc12, 85.1
- N-S: Cc1cccc([NH])c1 + O=[S](=O)c1cccc2ccccc12, 62.8

## C=CC(CO)N=C=O

- C-H: [CH]=CC(CO)N=C=O + [H] (hydrogen atom), 111.8
- C-H: C=[C]C(CO)N=C=O + [H] (hydrogen atom), 108.8
- O-H: C=CC(C[O])N=C=O + [H] (hydrogen atom), 106.1
- C-O: [CH2]C(C=C)N=C=O + [OH] (hydroxyl radical), 96.8
- C-H: C=CC([CH]O)N=C=O + [H] (hydrogen atom), 95.8
- C-C: [CH]=C (vinyl radical) + O=C=N[CH]CO, 95.6
- C-H: C=C[C](CO)N=C=O + [H] (hydrogen atom), 81.2
- C-N: C=C[CH]CO + [N]=C=O, 79.8
- C-C: C=C[CH]N=C=O + [CH2]O, 68.9

## FC(F)(F)N1CCOC(C2CC2)C1

- C-F: [F] (fluorine atom) + F[C](F)N1CCOC(C2CC2)C1, 125.2
- C-H: FC(F)(F)N1CCOC(C2[CH]C2)C1 + [H] (hydrogen atom), 109.0
- C-H: FC(F)(F)N1CCOC([C]2CC2)C1 + [H] (hydrogen atom), 108.0
- C-C: FC(F)(F)N1C[CH]OCC1 + [CH]1CC1, 98.8
- C-H: FC(F)(F)N1C[CH]OC(C2CC2)C1 + [H] (hydrogen atom), 97.4
- C-N: F[C](F)F + C1COC(C2CC2)C[N]1, 96.7
- C-H: FC(F)(F)N1[CH]C(C2CC2)OCC1 + [H] (hydrogen atom), 96.4
- C-H: FC(F)(F)N1[CH]COC(C2CC2)C1 + [H] (hydrogen atom), 96.4
- C-H: FC(F)(F)N1CCO[C](C2CC2)C1 + [H] (hydrogen atom), 95.1

## CSCOB(O)O

- B-O: CSCO[B]O + [OH] (hydroxyl radical), 148.5
- B-O: CSC[O] + O[B]O, 133.9
- O-H: CSCOB([O])O + [H] (hydrogen atom), 109.4
- C-H: [CH2]SCOB(O)O + [H] (hydrogen atom), 94.7
- C-H: CS[CH]OB(O)O + [H] (hydrogen atom), 93.7
- C-O: [CH2]SC + [O]B(O)O, 89.2
- C-S: [CH3] (methyl radical) + OB(O)OC[S], 73.7
- C-S: C[S] + [CH2]OB(O)O, 71.5

## O=[N+]([O-])c1ccc(Cc2cccc(CF)c2)cc1

- C-H: O=[N+]([O-])c1[c]cc(Cc2cccc(CF)c2)cc1 + [H] (hydrogen atom), 115.3
- C-H: O=[N+]([O-])c1c[c]c(Cc2cccc(CF)c2)cc1 + [H] (hydrogen atom), 113.3
- C-H: O=[N+]([O-])c1ccc(Cc2[c]ccc(CF)c2)cc1 + [H] (hydrogen atom), 113.1
- C-H: O=[N+]([O-])c1ccc(Cc2cc[c]c(CF)c2)cc1 + [H] (hydrogen atom), 113.0
- C-H: O=[N+]([O-])c1ccc(Cc2c[c]cc(CF)c2)cc1 + [H] (hydrogen atom), 112.9
- C-H: O=[N+]([O-])c1ccc(Cc2[c]c(CF)ccc2)cc1 + [H] (hydrogen atom), 112.8
- C-C: O=[N+]([O-])c1ccc(Cc2c[c]ccc2)cc1 + [CH2]F, 103.4
- C-F: [CH2]c1cccc(Cc2ccc([N+](=O)[O-])cc2)c1 + [F] (fluorine atom), 99.1
- C-C: O=[N+]([O-])c1cc[c]cc1 + [CH2]c1cccc(CF)c1, 91.6
- C-C: [CH2]c1ccc([N+](=O)[O-])cc1 + FCc1c[c]ccc1, 90.2
- C-H: O=[N+]([O-])c1ccc(Cc2cccc([CH]F)c2)cc1 + [H] (hydrogen atom), 87.0
- C-H: O=[N+]([O-])c1ccc([CH]c2cccc(CF)c2)cc1 + [H] (hydrogen atom), 82.9

## CB(C)CCCl

- C-B: C[B]C + [CH2]CCl, 101.5
- C-H: CB(C)C[CH]Cl + [H] (hydrogen atom), 96.1
- C-H: [CH2]B(C)CCCl + [H] (hydrogen atom), 96.1
- C-H: CB(C)[CH]CCl + [H] (hydrogen atom), 92.9
- C-C: [CH2]B(C)C + [CH2]Cl, 81.9
- C-Cl: [CH2]CB(C)C + [Cl] (chlorine atom), 81.8